Computed bond lengths and angles (isolated molecules, atoms numbered as in the SMILES, hydrogens last):

NC[C@H]1CSC[C@H]2CCCC[C@H]3CNCO[C@@]312:

{"bond": "N1-C2", "length_angstrom": 1.466}
{"bond": "C2-C3", "length_angstrom": 1.532}
{"bond": "C3-C4", "length_angstrom": 1.525}
{"bond": "C4-S5", "length_angstrom": 1.811}
{"bond": "S5-C6", "length_angstrom": 1.815}
{"bond": "C6-C7", "length_angstrom": 1.529}
{"bond": "C7-C8", "length_angstrom": 1.539}
{"bond": "C8-C9", "length_angstrom": 1.523}
{"bond": "C9-C10", "length_angstrom": 1.521}
{"bond": "C10-C11", "length_angstrom": 1.530}
{"bond": "C11-C12", "length_angstrom": 1.538}
{"bond": "C12-C13", "length_angstrom": 1.532}
{"bond": "C13-N14", "length_angstrom": 1.457}
{"bond": "N14-C15", "length_angstrom": 1.445}
{"bond": "C15-O16", "length_angstrom": 1.405}
{"bond": "O16-C17", "length_angstrom": 1.437}
{"bond": "C17-C3", "length_angstrom": 1.561}
{"bond": "C17-C7", "length_angstrom": 1.561}
{"bond": "C17-C12", "length_angstrom": 1.557}

{"angle": "N1-C2-C3", "value_degrees": 109.4}
{"angle": "C2-C3-C4", "value_degrees": 111.1}
{"angle": "C2-C3-C17", "value_degrees": 115.6}
{"angle": "C4-C3-C17", "value_degrees": 110.2}
{"angle": "C3-C4-S5", "value_degrees": 112.2}
{"angle": "C4-S5-C6", "value_degrees": 98.6}
{"angle": "S5-C6-C7", "value_degrees": 113.7}
{"angle": "C6-C7-C8", "value_degrees": 107.4}
{"angle": "C6-C7-C17", "value_degrees": 114.0}
{"angle": "C8-C7-C17", "value_degrees": 113.7}
{"angle": "C7-C8-C9", "value_degrees": 116.2}
{"angle": "C8-C9-C10", "value_degrees": 115.3}
{"angle": "C9-C10-C11", "value_degrees": 112.3}
{"angle": "C10-C11-C12", "value_degrees": 118.3}

NC[C@H]1CSC[C@@H]2CCCC[C@H]3CNCO[C@@]312:

{"bond": "N1-C2", "length_angstrom": 1.467}
{"bond": "C2-C3", "length_angstrom": 1.530}
{"bond": "C3-C4", "length_angstrom": 1.529}
{"bond": "C4-S5", "length_angstrom": 1.803}
{"bond": "S5-C6", "length_angstrom": 1.804}
{"bond": "C6-C7", "length_angstrom": 1.529}
{"bond": "C7-C8", "length_angstrom": 1.535}
{"bond": "C8-C9", "length_angstrom": 1.528}
{"bond": "C9-C10", "length_angstrom": 1.532}
{"bond": "C10-C11", "length_angstrom": 1.525}
{"bond": "C11-C12", "length_angstrom": 1.537}
{"bond": "C12-C13", "length_angstrom": 1.534}
{"bond": "C13-N14", "length_angstrom": 1.459}
{"bond": "N14-C15", "length_angstrom": 1.449}
{"bond": "C15-O16", "length_angstrom": 1.406}
{"bond": "O16-C17", "length_angstrom": 1.442}
{"bond": "C17-C3", "length_angstrom": 1.557}
{"bond": "C17-C7", "length_angstrom": 1.545}
{"bond": "C17-C12", "length_angstrom": 1.552}

{"angle": "N1-C2-C3", "value_degrees": 109.8}
{"angle": "C2-C3-C4", "value_degrees": 111.2}
{"angle": "C2-C3-C17", "value_degrees": 113.0}
{"angle": "C4-C3-C17", "value_degrees": 112.7}
{"angle": "C3-C4-S5", "value_degrees": 113.2}
{"angle": "C4-S5-C6", "value_degrees": 96.0}
{"angle": "S5-C6-C7", "value_degrees": 114.1}
{"angle": "C6-C7-C8", "value_degrees": 110.6}
{"angle": "C6-C7-C17", "value_degrees": 114.0}
{"angle": "C8-C7-C17", "value_degrees": 114.8}
{"angle": "C7-C8-C9", "value_degrees": 116.9}
{"angle": "C8-C9-C10", "value_degrees": 115.3}
{"angle": "C9-C10-C11", "value_degrees": 114.5}
{"angle": "C10-C11-C12", "value_degrees": 115.5}

C#CCNCCN:

{"bond": "C1#C2", "length_angstrom": 1.206}
{"bond": "C2-C3", "length_angstrom": 1.474}
{"bond": "C3-N4", "length_angstrom": 1.454}
{"bond": "N4-C5", "length_angstrom": 1.453}
{"bond": "C5-C6", "length_angstrom": 1.515}
{"bond": "C6-N7", "length_angstrom": 1.464}

{"angle": "C1-C2-C3", "value_degrees": 177.7}
{"angle": "C2-C3-N4", "value_degrees": 114.9}
{"angle": "C3-N4-C5", "value_degrees": 113.4}
{"angle": "N4-C5-C6", "value_degrees": 109.7}
{"angle": "C5-C6-N7", "value_degrees": 109.4}

C#Cc1ccnc2cc(NC)ncc12:

{"bond": "C1#C2", "length_angstrom": 1.207}
{"bond": "C2-C3", "length_angstrom": 1.429}
{"bond": "C3:C4", "length_angstrom": 1.377}
{"bond": "C4:C5", "length_angstrom": 1.411}
{"bond": "C5:N6", "length_angstrom": 1.314}
{"bond": "N6:C7", "length_angstrom": 1.367}
{"bond": "C7:C8", "length_angstrom": 1.404}
{"bond": "C8:C9", "length_angstrom": 1.384}
{"bond": "C9-N10", "length_angstrom": 1.364}
{"bond": "N10-C11", "length_angstrom": 1.441}
{"bond": "C9:N12", "length_angstrom": 1.365}
{"bond": "N12:C13", "length_angstrom": 1.309}
{"bond": "C13:C14", "length_angstrom": 1.415}
{"bond": "C14:C3", "length_angstrom": 1.419}
{"bond": "C14:C7", "length_angstrom": 1.415}

{"angle": "C1-C2-C3", "value_degrees": 179.8}
{"angle": "C2-C3-C4", "value_degrees": 121.1}
{"angle": "C2-C3-C14", "value_degrees": 121.0}
{"angle": "C4-C3-C14", "value_degrees": 118.0}
{"angle": "C3-C4-C5", "value_degrees": 118.8}
{"angle": "C4-C5-N6", "value_degrees": 125.1}
{"angle": "C5-N6-C7", "value_degrees": 116.9}
{"angle": "N6-C7-C8", "value_degrees": 119.0}
{"angle": "N6-C7-C14", "value_degrees": 122.6}
{"angle": "C8-C7-C14", "value_degrees": 118.5}
{"angle": "C7-C8-C9", "value_degrees": 118.8}
{"angle": "C8-C9-N10", "value_degrees": 123.0}
{"angle": "C8-C9-N12", "value_degrees": 123.0}
{"angle": "N10-C9-N12", "value_degrees": 114.0}

CN[C@]12NCCC[C@H]1CC[C@@H]2C(C)=O:

{"bond": "C1-N2", "length_angstrom": 1.454}
{"bond": "N2-C3", "length_angstrom": 1.448}
{"bond": "C3-N4", "length_angstrom": 1.465}
{"bond": "N4-C5", "length_angstrom": 1.464}
{"bond": "C5-C6", "length_angstrom": 1.524}
{"bond": "C6-C7", "length_angstrom": 1.527}
{"bond": "C7-C8", "length_angstrom": 1.526}
{"bond": "C8-C9", "length_angstrom": 1.528}
{"bond": "C9-C10", "length_angstrom": 1.542}
{"bond": "C10-C11", "length_angstrom": 1.559}
{"bond": "C11-C12", "length_angstrom": 1.512}
{"bond": "C12-C13", "length_angstrom": 1.507}
{"bond": "C12=O14", "length_angstrom": 1.215}
{"bond": "C8-C3", "length_angstrom": 1.541}
{"bond": "C11-C3", "length_angstrom": 1.554}

{"angle": "C1-N2-C3", "value_degrees": 114.7}
{"angle": "N2-C3-N4", "value_degrees": 107.2}
{"angle": "N2-C3-C8", "value_degrees": 109.9}
{"angle": "N2-C3-C11", "value_degrees": 117.3}
{"angle": "N4-C3-C8", "value_degrees": 112.5}
{"angle": "N4-C3-C11", "value_degrees": 106.3}
{"angle": "C8-C3-C11", "value_degrees": 103.6}
{"angle": "C3-N4-C5", "value_degrees": 113.3}
{"angle": "N4-C5-C6", "value_degrees": 113.5}
{"angle": "C5-C6-C7", "value_degrees": 110.4}
{"angle": "C6-C7-C8", "value_degrees": 112.0}
{"angle": "C7-C8-C9", "value_degrees": 115.1}
{"angle": "C7-C8-C3", "value_degrees": 112.4}
{"angle": "C9-C8-C3", "value_degrees": 103.6}

CN[C@]12NCCC[C@@H]1CC[C@@H]2C(C)=O:

{"bond": "C1-N2", "length_angstrom": 1.458}
{"bond": "N2-C3", "length_angstrom": 1.476}
{"bond": "C3-N4", "length_angstrom": 1.447}
{"bond": "N4-C5", "length_angstrom": 1.461}
{"bond": "C5-C6", "length_angstrom": 1.527}
{"bond": "C6-C7", "length_angstrom": 1.532}
{"bond": "C7-C8", "length_angstrom": 1.517}
{"bond": "C8-C9", "length_angstrom": 1.523}
{"bond": "C9-C10", "length_angstrom": 1.552}
{"bond": "C10-C11", "length_angstrom": 1.544}
{"bond": "C11-C12", "length_angstrom": 1.515}
{"bond": "C12-C13", "length_angstrom": 1.505}
{"bond": "C12=O14", "length_angstrom": 1.216}
{"bond": "C8-C3", "length_angstrom": 1.533}
{"bond": "C11-C3", "length_angstrom": 1.543}

{"angle": "C1-N2-C3", "value_degrees": 116.8}
{"angle": "N2-C3-N4", "value_degrees": 116.4}
{"angle": "N2-C3-C8", "value_degrees": 109.0}
{"angle": "N2-C3-C11", "value_degrees": 108.8}
{"angle": "N4-C3-C8", "value_degrees": 107.8}
{"angle": "N4-C3-C11", "value_degrees": 113.8}
{"angle": "C8-C3-C11", "value_degrees": 99.6}
{"angle": "C3-N4-C5", "value_degrees": 111.5}
{"angle": "N4-C5-C6", "value_degrees": 110.4}
{"angle": "C5-C6-C7", "value_degrees": 111.9}
{"angle": "C6-C7-C8", "value_degrees": 108.1}
{"angle": "C7-C8-C9", "value_degrees": 121.1}
{"angle": "C7-C8-C3", "value_degrees": 112.2}
{"angle": "C9-C8-C3", "value_degrees": 103.8}